# Calculated electron affinities of radicals (gas phase, 298.15 K, from a machine-learned potential, ±0.02 eV)

radical,anion,electron affinity (eV)
C=C(C)C(C)O[O],C=C(C)C(C)O[O-],1.424
CC(C)(C)[C]1CCCC1=O,CC(C)(C)[C-]1CCCC1=O,1.651
CC(C)(C)C1CC[CH]C1=O,CC(C)(C)C1CC[CH-]C1=O,1.796
O=C(OCCO)[C](O)S,O=C(OCCO)[C-](O)S,1.816
COc1cccc(S(=O)(=O)N[CH]C#N)c1,COc1cccc(S(=O)(=O)N[CH-]C#N)c1,2.046
[O]CCOC(=O)C(O)S,O=C(OCC[O-])C(O)S,2.407
O=C(OCCO)C(O)[S],O=C(OCCO)C(O)[S-],3.157
COc1cccc(S(=O)(=O)[N]CC#N)c1,COc1cccc(S(=O)(=O)[N-]CC#N)c1,3.733
[O]C(=O)C(=C=O)CC1CCC1,O=C=C(CC1CCC1)C(=O)[O-],3.776